Computed enthalpies of isomers of C12H13F5N2OS (isolated molecules, 298.15 K, ±4 kJ/mol)

isomer: enthalpy above the lowest of these (kJ/mol)
FC(F)[C@@H]1C[C@H](/N=C/c2ccsc2)[C@@H](OC(F)(F)F)CN1: 0.0
ON[C@@H]1CCN(C(F)F)c2c(F)cccc2[C@@H](C(F)F)S1: 177.1
C#C[C@@](C)(SCF)[C@@H]1C[C@@](C#C)(OC(F)(F)F)N[C@]1(N)F: 300.0